**Bond dissociation enthalpies, calculated (isolated molecules, 298.15 K, ±0.4 kcal/mol)**

**C=C(C)CPCC(C)=O**

bond: radicals formed | bond dissociation enthalpy (kcal/mol)
C-C: C=[C]CPCC(C)=O + [CH3] | 99.8
C-C: C=[C]C + [CH2]PCC(C)=O | 95.8
C-P: [CH2]C(=C)C + CC(=O)C[PH] | 61.7
C-P: C=C(C)C[PH] + [CH2]C(C)=O | 69.4
C-C: [CH2]PCC(=C)C + C[C]=O | 81.1
C-C: C=C(C)CPC[C]=O + [CH3] | 84.3
C-H: [CH]=C(C)CPCC(C)=O + [H] | 112.6
C-H: [CH2]C(=C)CPCC(C)=O + [H] | 88.5
C-H: C=C(C)[CH]PCC(C)=O + [H] | 86.6
P-H: C=C(C)C[P]CC(C)=O + [H] | 80.5
C-H: C=C(C)CP[CH]C(C)=O + [H] | 91.6
C-H: [CH2]C(=O)CPCC(=C)C + [H] | 96.1

**O=CCCC(F)F**

C-C: [CH]=O + [CH2]CC(F)F | 84.1
C-C: [CH2]C=O + [CH2]C(F)F | 85.7
C-C: [CH2]CC=O + F[CH]F | 96.1
C-F: O=CCC[CH]F + [F] | 121.7
C-H: O=[C]CCC(F)F + [H] | 90.1
C-H: O=C[CH]CC(F)F + [H] | 92.1
C-H: O=CC[CH]C(F)F + [H] | 101.6
C-H: O=CCC[C](F)F + [H] | 101.7

**NCc1nsc(F)n1**

C-N: [NH2] + [CH2]c1nsc(F)n1 | 75.7
C-C: [CH2]N + Fc1n[c]ns1 | 99.8
C-F: NCc1n[c]sn1 + [F] | 123.4
N-H: [NH]Cc1nsc(F)n1 + [H] | 101.4
C-H: N[CH]c1nsc(F)n1 + [H] | 77.7

**NCc1nn[nH]n1**

C-N: [NH2] + [CH2]c1nn[nH]n1 | 76.6
C-C: [CH2]N + [c]1nn[nH]n1 | 106.5
N-H: [NH]Cc1nn[nH]n1 + [H] | 101.0
C-H: N[CH]c1nn[nH]n1 + [H] | 81.2
N-H: NCC1=N[N]N=N1 + [H] | 109.0

**C[Si](C)(C)N1CC1F**

C-Si: [CH3] + C[Si](C)N1CC1F | 92.4
N-Si: C[Si](C)C + FC1C[N]1 | 103.0
C-F: C[Si](C)(C)N1[CH]C1 + [F] | 118.9
C-H: [CH2][Si](C)(C)N1CC1F + [H] | 101.0
C-H: C[Si](C)(C)N1[CH]C1F + [H] | 101.0
C-H: C[Si](C)(C)N1C[C]1F + [H] | 103.9

**CC1COC(N)C1**

C-C: [CH3] + NC1C[CH]CO1 | 87.9
C-N: CC1C[CH]OC1 + [NH2] | 87.7
C-H: [CH2]C1COC(N)C1 + [H] | 101.4
C-H: C[C]1COC(N)C1 + [H] | 96.3
C-H: CC1[CH]OC(N)C1 + [H] | 93.9
C-H: CC1CO[C](N)C1 + [H] | 93.8
N-H: CC1COC([NH])C1 + [H] | 102.2
C-H: CC1[CH]C(N)OC1 + [H] | 99.3